## Computed bond lengths and angles (gas phase, atoms numbered as in the SMILES, hydrogens last)

### COC(=O)C(=S)C[C@H]1CO1

| bond | length (Å) |
| --- | --- |
| C1-O2 | 1.434 |
| O2-C3 | 1.328 |
| C3=O4 | 1.205 |
| C3-C5 | 1.506 |
| C5=S6 | 1.616 |
| C5-C7 | 1.499 |
| C7-C8 | 1.511 |
| C8-C9 | 1.461 |
| C9-O10 | 1.435 |
| O10-C8 | 1.427 |

| angle | value (degrees) |
| --- | --- |
| C1-O2-C3 | 113.9 |
| O2-C3-O4 | 125.5 |
| O2-C3-C5 | 113.0 |
| O4-C3-C5 | 121.5 |
| C3-C5-S6 | 121.2 |
| C3-C5-C7 | 113.9 |
| S6-C5-C7 | 124.8 |
| C5-C7-C8 | 112.5 |
| C7-C8-C9 | 122.8 |
| C7-C8-O10 | 116.6 |
| C9-C8-O10 | 59.6 |
| C8-C9-O10 | 59.0 |
| C9-O10-C8 | 61.4 |

### COC(=O)C(=S)CCCO

| bond | length (Å) |
| --- | --- |
| C1-O2 | 1.438 |
| O2-C3 | 1.328 |
| C3=O4 | 1.210 |
| C3-C5 | 1.505 |
| C5=S6 | 1.615 |
| C5-C7 | 1.503 |
| C7-C8 | 1.530 |
| C8-C9 | 1.521 |
| C9-O10 | 1.412 |

| angle | value (degrees) |
| --- | --- |
| C1-O2-C3 | 114.5 |
| O2-C3-O4 | 124.2 |
| O2-C3-C5 | 112.0 |
| O4-C3-C5 | 123.8 |
| C3-C5-S6 | 118.0 |
| C3-C5-C7 | 116.4 |
| S6-C5-C7 | 125.6 |
| C5-C7-C8 | 115.6 |
| C7-C8-C9 | 113.3 |
| C8-C9-O10 | 113.3 |

### COC(=O)C(=S)CCO

| bond | length (Å) |
| --- | --- |
| C1-O2 | 1.438 |
| O2-C3 | 1.322 |
| C3=O4 | 1.211 |
| C3-C5 | 1.502 |
| C5=S6 | 1.618 |
| C5-C7 | 1.501 |
| C7-C8 | 1.539 |
| C8-O9 | 1.404 |

| angle | value (degrees) |
| --- | --- |
| C1-O2-C3 | 114.6 |
| O2-C3-O4 | 124.5 |
| O2-C3-C5 | 113.5 |
| O4-C3-C5 | 122.0 |
| C3-C5-S6 | 118.8 |
| C3-C5-C7 | 116.6 |
| S6-C5-C7 | 124.2 |
| C5-C7-C8 | 112.9 |
| C7-C8-O9 | 114.0 |

### COC(=O)C(=S)Cc1ccc(N)cc1

| bond | length (Å) |
| --- | --- |
| C1-O2 | 1.434 |
| O2-C3 | 1.328 |
| C3=O4 | 1.207 |
| C3-C5 | 1.509 |
| C5=S6 | 1.617 |
| C5-C7 | 1.502 |
| C7-C8 | 1.512 |
| C8:C9 | 1.395 |
| C9:C10 | 1.387 |
| C10:C11 | 1.397 |
| C11-N12 | 1.396 |
| C11:C13 | 1.395 |
| C13:C14 | 1.389 |
| C14:C8 | 1.393 |

| angle | value (degrees) |
| --- | --- |
| C1-O2-C3 | 114.2 |
| O2-C3-O4 | 124.8 |
| O2-C3-C5 | 113.3 |
| O4-C3-C5 | 121.8 |
| C3-C5-S6 | 121.4 |
| C3-C5-C7 | 113.4 |
| S6-C5-C7 | 125.2 |
| C5-C7-C8 | 109.5 |
| C7-C8-C9 | 120.2 |
| C7-C8-C14 | 121.5 |
| C9-C8-C14 | 118.3 |
| C8-C9-C10 | 121.1 |
| C9-C10-C11 | 120.4 |
| C10-C11-N12 | 120.6 |

### COC(=O)C(=S)Cc1ccccc1

| bond | length (Å) |
| --- | --- |
| C1-O2 | 1.434 |
| O2-C3 | 1.327 |
| C3=O4 | 1.207 |
| C3-C5 | 1.509 |
| C5=S6 | 1.616 |
| C5-C7 | 1.504 |
| C7-C8 | 1.513 |
| C8:C9 | 1.395 |
| C9:C10 | 1.389 |
| C10:C11 | 1.392 |
| C11:C12 | 1.390 |
| C12:C13 | 1.391 |
| C13:C8 | 1.393 |

| angle | value (degrees) |
| --- | --- |
| C1-O2-C3 | 114.2 |
| O2-C3-O4 | 124.9 |
| O2-C3-C5 | 113.3 |
| O4-C3-C5 | 121.8 |
| C3-C5-S6 | 121.5 |
| C3-C5-C7 | 113.4 |
| S6-C5-C7 | 125.1 |
| C5-C7-C8 | 109.7 |
| C7-C8-C9 | 119.7 |
| C7-C8-C13 | 121.1 |
| C9-C8-C13 | 119.2 |
| C8-C9-C10 | 120.5 |
| C9-C10-C11 | 120.0 |
| C10-C11-C12 | 119.8 |

### COC(=O)CC(=S)C(=O)OC

| bond | length (Å) |
| --- | --- |
| C1-O2 | 1.434 |
| O2-C3 | 1.336 |
| C3=O4 | 1.204 |
| C3-C5 | 1.510 |
| C5-C6 | 1.499 |
| C6=S7 | 1.614 |
| C6-C8 | 1.507 |
| C8=O9 | 1.208 |
| C8-O10 | 1.324 |
| O10-C11 | 1.434 |

| angle | value (degrees) |
| --- | --- |
| C1-O2-C3 | 114.5 |
| O2-C3-O4 | 124.3 |
| O2-C3-C5 | 110.9 |
| O4-C3-C5 | 124.8 |
| C3-C5-C6 | 111.0 |
| C5-C6-S7 | 124.2 |
| C5-C6-C8 | 113.1 |
| S7-C6-C8 | 122.5 |
| C6-C8-O9 | 121.2 |
| C6-C8-O10 | 113.6 |
| O9-C8-O10 | 125.2 |
| C8-O10-C11 | 114.1 |